**Heats of reaction, computed (gas phase, 298.15 K, from a machine-learned potential, ±0.7 kcal/mol)**

| reaction | reaction enthalpy (kcal/mol) |
| --- | --- |
| [N-]=[N+]=NC=CC(=O)O + [H][H] (hydrogen) = [N-]=[N+]=NCCC(=O)O | -24.3 |
| [N-]=[N+]=NC=CC(=O)O + C (methane) = C=CN=[N+]=[N-] + CC(=O)O (acetic acid) | 5.2 |
| [N-]=[N+]=NC=CC(=O)O + CN (methylamine) = CNC(=O)C=CN=[N+]=[N-] + O (water) | -6.7 |
| [N-]=[N+]=NC=CC(=O)O + C#C (acetylene) = O=C(O)C=Cn1ccnn1 | -62.6 |
| O=[N+]([O-])c1ccc(-c2ccccc2)[nH]1 + O[N+](=O)[O-] (nitric acid) = O=[N+]([O-])c1cc(-c2ccccc2)[nH]c1[N+](=O)[O-] + O (water) | -19.3 |
| O=[N+]([O-])c1ccc(-c2ccccc2)[nH]1 + O[N+](=O)[O-] (nitric acid) = O=[N+]([O-])c1ccc(-c2ccc([N+](=O)[O-])[nH]2)cc1 + O (water) | -29.4 |
| O=[N+]([O-])c1ccc(-c2ccccc2)[nH]1 + ClCl (chlorine) = O=[N+]([O-])c1ccc(-c2ccccc2Cl)[nH]1 + Cl (hydrogen chloride) | -27.9 |
| O=[N+]([O-])c1ccc(-c2ccccc2)[nH]1 + 3 [H][H] (hydrogen) = Nc1ccc(-c2ccccc2)[nH]1 + 2 O (water) | -105.8 |
| CC(C)c1ccc2c(N(C)C)c[nH]c2c1 + ClCl (chlorine) = CC(C)c1cc(Cl)c2c(N(C)C)c[nH]c2c1 + Cl (hydrogen chloride) | -28.6 |
| CC(C)c1ccc2c(N(C)C)c[nH]c2c1 + C (methane) = CCC (propane) + Cc1ccc2c(N(C)C)c[nH]c2c1 | 3.6 |
| CC(C)c1ccc2c(N(C)C)c[nH]c2c1 + O[N+](=O)[O-] (nitric acid) = CC(C)c1cc2[nH]cc(N(C)C)c2cc1[N+](=O)[O-] + O (water) | -29.4 |
| CC(C)c1ccc2c(N(C)C)c[nH]c2c1 + ClCl (chlorine) = CC(C)c1ccc2c(N(C)CCl)c[nH]c2c1 + Cl (hydrogen chloride) | -34.0 |
| CC(=O)Nc1ncccc1N(C)C + ClCl (chlorine) = CC(=O)Nc1nc(Cl)ccc1N(C)C + Cl (hydrogen chloride) | -30.6 |
| CC(=O)Nc1ncccc1N(C)C + O[N+](=O)[O-] (nitric acid) = CC(=O)Nc1nc([N+](=O)[O-])ccc1N(C)C + O (water) | -30.0 |
| CC(=O)Nc1ncccc1N(C)C + O (water) = CC(=O)O (acetic acid) + CN(C)c1cccnc1N | -1.8 |
| CC(=O)Nc1ncccc1N(C)C + ClCl (chlorine) = CC(=O)Nc1ncc(Cl)cc1N(C)C + Cl (hydrogen chloride) | -28.2 |
| C=C(C)CC(O)C(O)N(C)C + Cl (hydrogen chloride) = CN(C)C(O)C(O)CC(C)(C)Cl | -16.5 |
| C=C(C)CC(O)C(O)N(C)C = C=C(C)CC=C(O)N(C)C + O (water) | 7.6 |
| C=C(C)CC(O)C(O)N(C)C = C=C(C)C=CC(O)N(C)C + O (water) | 8.7 |
| C=C(C)CC(O)C(O)N(C)C + [H][H] (hydrogen) = CC(C)CC(O)C(O)N(C)C | -27.8 |
| COC(C)(O)CCO = COC(C)(O)CC=O + [H][H] (hydrogen) | 18.1 |
| COC(C)(O)CCO = COC(C)=CCO + O (water) | 17.5 |
| COC(C)(O)CCO + C (methane) = CCCO (1-propanol) + COC(C)O | 8.9 |
| COC(C)(O)CCO + ClCl (chlorine) = COC(C)(O)CC(O)Cl + Cl (hydrogen chloride) | -32.5 |